Bond strengths (calculated, isolated molecules, 298.15 K, machine-learned potential, ±0.5 kcal/mol)

**Cc1ccc(C=CC2CC2C(F)(F)F)cc1**

bond	radicals formed	bond dissociation enthalpy (kcal/mol)
C-C	[CH3] + FC(F)(F)C1CC1C=Cc1cc[c]cc1	103.7
C-C	Cc1cc[c]cc1 + [CH]=CC1CC1C(F)(F)F	117.2
C-C	[CH]=Cc1ccc(C)cc1 + FC(F)(F)C1[CH]C1	111.1
C-C	Cc1ccc(C=CC2[CH]C2)cc1 + F[C](F)F	109.9
C-F	Cc1ccc(C=CC2CC2[C](F)F)cc1 + [F]	126.6
C-H	[CH2]c1ccc(C=CC2CC2C(F)(F)F)cc1 + [H]	88.1
C-H	Cc1[c]cc(C=CC2CC2C(F)(F)F)cc1 + [H]	112.6
C-H	Cc1c[c]c(C=CC2CC2C(F)(F)F)cc1 + [H]	112.8
C-H	Cc1ccc([C]=CC2CC2C(F)(F)F)cc1 + [H]	103.6
C-H	Cc1ccc(C=[C]C2CC2C(F)(F)F)cc1 + [H]	107.4
C-H	Cc1ccc(C=C[C]2CC2C(F)(F)F)cc1 + [H]	91.0
C-H	Cc1ccc(C=CC2[CH]C2C(F)(F)F)cc1 + [H]	109.7
C-H	Cc1ccc(C=CC2C[C]2C(F)(F)F)cc1 + [H]	110.7

**O=CCC(=O)c1ccncc1**

bond	radicals formed	bond dissociation enthalpy (kcal/mol)
C-C	[CH]=O + [CH2]C(=O)c1ccncc1	75.7
C-C	[CH2]C=O + O=[C]c1ccncc1	76.2
C-C	O=[C]CC=O + [c]1ccncc1	96.3
C-H	O=[C]CC(=O)c1ccncc1 + [H]	89.7
C-H	O=C[CH]C(=O)c1ccncc1 + [H]	90.0
C-H	O=CCC(=O)c1[c]cncc1 + [H]	112.8
C-H	O=CCC(=O)c1c[c]ncc1 + [H]	107.8

**O=[N+]([O-])c1ccc(Cl)cn1**

bond	radicals formed	bond dissociation enthalpy (kcal/mol)
C-Cl	O=[N+]([O-])c1cc[c]cn1 + [Cl]	96.6
C-H	O=[N+]([O-])c1[c]cc(Cl)cn1 + [H]	115.3
C-H	O=[N+]([O-])c1c[c]c(Cl)cn1 + [H]	115.0
C-H	O=[N+]([O-])c1ccc(Cl)[c]n1 + [H]	110.2
C-N	O=[N+][O-] + Clc1cc[c]nc1	66.2